# Tautomers, calculated (isolated molecules, 298.15 K, ±1.9 kJ/mol)

| tautomer A | tautomer B | ΔH (A to B) (kJ/mol) | ΔG (A to B) (kJ/mol) |
| --- | --- | --- | --- |
| C=CC(OC(=O)Cc1ccco1)P(C)C | C=CC(OC(O)=Cc1ccco1)P(C)C | 83.5 | 84.7 |
| C=CC(OC(C)=O)C(=C)C | C=CC(OC(=C)O)C(=C)C | 109.3 | 112.8 |
| C=CC(OC(C)=O)C(=O)O | C=CC(OC(=C)O)=C(O)O | 185.8 | 186.1 |
| C=CC(OC(C)=O)C(=O)O | C=CC(OC(C)=O)=C(O)O | 77.3 | 79.3 |
| C=CC(OC(C)=O)C(=O)O | C=CC(OC(=C)O)C(=O)O | 114.3 | 115.4 |
| C=CC(OC(C)=O)C(C)(C)C | C=CC(OC(=C)O)C(C)(C)C | 109.9 | 113.0 |
| C=CC(OC(C)=O)C(C)=O | C=CC(OC(=C)O)C(=C)O | 166.1 | 169.4 |
| C=CC(OC(C)=O)C(C)=O | C=C(O)OC(=CC)C(=C)O | 133.6 | 136.1 |
| C=CC(OC(C)=O)C(C)=O | C=C(O)C(=CC)OC(C)=O | 32.3 | 32.8 |
| C=CC(OC(C)=O)C(C)=O | C=CC(OC(=C)O)C(C)=O | 111.4 | 113.1 |
| C=CC(OC(C)=O)C1CC1 | C=CC(OC(=C)O)C1CC1 | 111.0 | 112.6 |
| C=CC(OC(C)=O)C1CO1 | C=CC(OC(=C)O)C1CO1 | 111.5 | 114.3 |
| C=CC(OC(C)=O)OC(=O)CCC(=O)O | C=CC(OC(=C)O)OC(=O)CC=C(O)O | 202.7 | 207.7 |
| C=CC(OC(C)=O)OC(=O)CCC(=O)O | C=CC(OC(=C)O)OC(O)=CCC(=O)O | 205.6 | 210.6 |
| C=CC(OC(C)=O)OC(=O)CCC(=O)O | C=CC(OC(C)=O)OC(O)=CCC(=O)O | 96.7 | 99.1 |
| C=CC(OC(C)=O)OC(=O)CCC(=O)O | C=CC(OC(C)=O)OC(O)=CC=C(O)O | 187.9 | 188.5 |
| C=CC(OC(C)=O)OC(F)(F)F | C=CC(OC(=C)O)OC(F)(F)F | 109.5 | 113.2 |
| C=CC(OC(C)=O)Oc1ccccc1 | C=CC(OC(=C)O)Oc1ccccc1 | 111.1 | 114.6 |
| C=CC(OC(C)=O)SC | C=CC(OC(=C)O)SC | 109.6 | 112.3 |
| C=CC(OC(C)=O)[N+](=O)[O-] | C=CC(OC(C)=O)=[N+]([O-])O | 44.9 | 44.0 |
| C=CC(OC(C)=O)[N+](=O)[O-] | C=CC(OC(=C)O)=[N+]([O-])O | 142.3 | 146.6 |
| C=CC(OC(C)=O)[N+](=O)[O-] | C=CC(OC(=C)O)[N+](=O)[O-] | 111.5 | 111.5 |